Computed conformers (isolated molecules, atoms numbered as in the SMILES, hydrogens last, ±0.1 kcal/mol)

N[C@@H]1COCC[C@@H]1/C=N\O:

conformer: shape | energy above the lowest (kcal/mol)
- 1: H11-N1-C2-C3 -77°; C6-C7-C8-N9 81°; C8-N9-O10-H22 179°; N1 on C2 axial; C8 on C7 equatorial | 0.00
- 2: H11-N1-C2-C3 56°; C6-C7-C8-N9 159°; C8-N9-O10-H22 -179°; N1 on C2 axial; C8 on C7 equatorial | 0.73
- 3: H11-N1-C2-C3 -156°; C6-C7-C8-N9 159°; C8-N9-O10-H22 -178°; N1 on C2 axial; C8 on C7 equatorial | 1.87
- 4: H11-N1-C2-C3 169°; C6-C7-C8-N9 -37°; C8-N9-O10-H22 178°; N1 on C2 axial; C8 on C7 equatorial | 3.44
- 5: H11-N1-C2-C3 -174°; C6-C7-C8-N9 143°; C8-N9-O10-H22 -176° | 5.68

CC(=O)O[C@@H](F)C[C@@H]1CO1:

- 1: C1-C2-O4-C5 -178°; C2-O4-C5-F6 82°; O4-C5-C7-C8 65°; C5-C7-C8-C9 142° | 0.00
- 2: C1-C2-O4-C5 -177°; C2-O4-C5-F6 82°; O4-C5-C7-C8 -178°; C5-C7-C8-C9 -91° | 0.63
- 3: C1-C2-O4-C5 -178°; C2-O4-C5-F6 81°; O4-C5-C7-C8 -57°; C5-C7-C8-C9 -92° | 0.71
- 4: C1-C2-O4-C5 -177°; C2-O4-C5-F6 84°; O4-C5-C7-C8 68°; C5-C7-C8-C9 -93° | 0.83
- 5: C1-C2-O4-C5 -179°; C2-O4-C5-F6 82°; O4-C5-C7-C8 -54°; C5-C7-C8-C9 160° | 1.14

N#CN1CCC(C2CC2)CC1:

conformer: shape; energy above the lowest (kcal/mol)
- 1: C5-C6-C7-C8 83°; 0.00
- 2: C5-C6-C7-C8 83°; 0.17
- 3: C5-C6-C7-C8 -153°; 1.42
- 4: C5-C6-C7-C8 -47°; 1.70
- 5: C5-C6-C7-C8 -46°; 1.81

O=C(O[C@@H]1CCC[C@@H]1[N+](=O)[O-])c1cccc(S(=O)(=O)C/C=N/O)c1:

conformer: shape | energy above the lowest (kcal/mol)
- 1: O1-C2-O3-C4 6°; C2-O3-C4-C5 -173°; C7-C8-N9-O10 158°; O1-C2-C12-C13 -9°; C15-C16-S17-O18 144°; hydrogen bond O23-H···O11 2.09 Å | 0.00
- 2: O1-C2-O3-C4 -1°; C2-O3-C4-C5 -79°; C7-C8-N9-O10 -35°; O1-C2-C12-C13 -180°; C15-C16-S17-O18 152° | 5.04
- 3: O1-C2-O3-C4 1°; C2-O3-C4-C5 -85°; C7-C8-N9-O10 147°; O1-C2-C12-C13 -1°; C15-C16-S17-O18 151° | 5.14
- 4: O1-C2-O3-C4 5°; C2-O3-C4-C5 -168°; C7-C8-N9-O10 156°; O1-C2-C12-C13 4°; C15-C16-S17-O18 154° | 5.43
- 5: O1-C2-O3-C4 6°; C2-O3-C4-C5 -169°; C7-C8-N9-O10 -28°; O1-C2-C12-C13 5°; C15-C16-S17-O18 150° | 5.59

O=C(O[C@@H]1CCC[C@@H]1[N+](=O)[O-])c1cccc(S(=O)(=O)C/C=N\O)c1:

- 1: O1-C2-O3-C4 4°; C2-O3-C4-C5 -86°; C7-C8-N9-O10 171°; O1-C2-C12-C13 1°; C15-C16-S17-O18 153° | 0.00
- 2: O1-C2-O3-C4 5°; C2-O3-C4-C5 -170°; C7-C8-N9-O10 -26°; O1-C2-C12-C13 -177°; C15-C16-S17-O18 21° | 0.20
- 3: O1-C2-O3-C4 0°; C2-O3-C4-C5 -81°; C7-C8-N9-O10 147°; O1-C2-C12-C13 -179°; C15-C16-S17-O18 154° | 0.60
- 4: O1-C2-O3-C4 2°; C2-O3-C4-C5 -87°; C7-C8-N9-O10 147°; O1-C2-C12-C13 -2°; C15-C16-S17-O18 150° | 0.67
- 5: O1-C2-O3-C4 7°; C2-O3-C4-C5 -169°; C7-C8-N9-O10 -28°; O1-C2-C12-C13 7°; C15-C16-S17-O18 150° | 1.30

O=C(O[C@@H]1CCC[C@H]1[N+](=O)[O-])c1cccc(S(=O)(=O)C/C=N/O)c1:

- 1: O1-C2-O3-C4 -2°; C2-O3-C4-C5 -171°; C7-C8-N9-O10 77°; O1-C2-C12-C13 1°; C15-C16-S17-O18 20° | 0.00
- 2: O1-C2-O3-C4 0°; C2-O3-C4-C5 -81°; C7-C8-N9-O10 52°; O1-C2-C12-C13 0°; C15-C16-S17-O18 154° | 0.57
- 3: O1-C2-O3-C4 -3°; C2-O3-C4-C5 -82°; C7-C8-N9-O10 55°; O1-C2-C12-C13 -5°; C15-C16-S17-O18 -20° | 0.79
- 4: O1-C2-O3-C4 -2°; C2-O3-C4-C5 -171°; C7-C8-N9-O10 78°; O1-C2-C12-C13 180°; C15-C16-S17-O18 22° | 0.86
- 5: O1-C2-O3-C4 -2°; C2-O3-C4-C5 -171°; C7-C8-N9-O10 73°; O1-C2-C12-C13 0°; C15-C16-S17-O18 -24° | 1.90